## Geometry (computed, isolated molecules, Å, at the energy minimum)

26
C8H11ClN2O2S2
H 0.9747 -1.8983 -1.3976
Cl -1.4036 1.5061 1.9946
C 0.2089 -1.3137 -1.9261
H 0.1940 3.4543 0.6192
C 0.5499 -2.4727 2.3289
C -0.4789 0.1025 -0.1054
C 0.3902 -0.6151 0.9305
S 1.1709 2.5454 -1.3400
C 1.3535 0.7682 -1.5975
C 0.4675 2.4453 0.3168
N 0.0973 0.0555 -1.4403
H -0.0679 -3.3250 2.5833
O 1.5029 -0.2762 1.2547
N -4.2213 0.6386 -0.2657
H 0.4636 -1.2918 -2.9837
H 2.1445 0.3917 -0.9412
H -0.7505 -1.8141 -1.8099
H 1.1925 2.0397 1.0187
C -3.3051 1.3279 -0.4572
H 1.4905 -2.7918 1.8884
H -1.4325 -0.4248 -0.1406
H 0.7513 -1.8640 3.2059
S -1.9868 2.3232 -0.8032
C -0.7645 1.5495 0.3258
H 1.6716 0.6581 -2.6329
O -0.2126 -1.7185 1.3746
SMILES: COC(=O)[C@@H]1N(C)CSC[C@@]1(Cl)SC#N

18
C4H11OPS
H -0.4507 2.3151 0.4425
O -0.4996 0.4430 2.3281
C -1.0880 0.0690 -0.2322
H -1.4266 -2.3078 2.5336
H 1.6717 0.5571 -2.6942
H -1.7339 -2.5112 0.7882
P -0.3039 1.6474 -0.7913
H 1.7334 0.8964 0.3630
H 1.4601 -0.7436 -1.5233
H -2.6193 -1.2572 1.7234
H 3.0101 0.0716 -1.6530
H -2.1470 0.2655 -0.0517
S -0.3752 -0.6064 1.2887
H -0.9962 -0.6937 -1.0075
C 1.9329 0.2246 -1.6894
C -1.6811 -1.7971 1.6084
H 2.0208 2.1852 -0.7909
C 1.4925 1.2419 -0.6423
SMILES: CC[P@@H]C[S@](C)=O

13
C5H5F3
C -0.6552 1.5130 -0.9398
H 0.7213 1.2501 0.6213
H -1.3868 2.6510 -2.7568
H 0.8811 -0.7184 -0.9276
H -0.0063 -1.4492 1.9086
C -1.0422 2.1138 -1.9082
C 0.6628 -1.4397 1.0515
F -1.1275 0.7791 1.2202
H -0.7758 -1.1620 -0.4900
F 1.8462 -0.8979 1.4528
C -0.1648 0.7644 0.2136
F 0.9130 -2.7237 0.6900
C 0.1341 -0.6807 -0.1356
SMILES: C#C[C@@H](F)CC(F)F

15
C5HF6NO2
C -1.4561 1.5578 -0.1806
H -1.0705 1.0068 2.7688
C -0.6226 0.6286 0.6218
O 0.3126 -0.4449 2.3080
N 0.8766 -0.9894 1.1562
O 0.5651 -0.5549 -1.1332
C 1.4865 -1.5090 -1.4868
F -2.2083 2.3164 0.6218
F 2.6868 -1.2311 -1.0113
C -0.5631 0.5023 1.9663
F 1.5313 -1.5020 -2.8015
F 1.1315 -2.7115 -1.0722
C 0.3120 -0.3434 0.1770
F -0.7085 2.3718 -0.9279
F -2.2733 0.9025 -1.0065
SMILES: FC(F)(F)Oc1nocc1C(F)(F)F

14
C5H7NS
H 1.7691 1.0266 1.1497
H -0.1388 -1.2748 -1.7767
C 0.9230 0.4134 1.4318
H -2.0300 -1.0218 0.9194
N 0.9171 -0.1328 2.6324
H 0.1171 1.6443 -0.8905
S -0.4677 -0.9997 2.8094
H -1.3932 0.7746 -1.0544
H 0.2163 0.0924 -2.8370
C -1.0807 -0.6455 1.2654
C -0.3365 0.6550 -0.8144
C -0.1962 0.1600 0.5939
C 0.3194 -0.2878 -1.8218
H 1.3810 -0.4039 -1.6072
SMILES: CCc1cnsc1

28
C10H16O2
H -0.4819 3.7089 2.4590
H -2.0729 -1.0342 -0.6682
H 0.8814 -0.1409 1.9153
H -2.7839 0.1552 1.3902
H 1.9278 0.7417 -2.9044
C 1.9499 -0.0819 -2.2075
H 2.8602 -0.1684 -1.6315
O -0.8835 1.7890 1.9994
C -0.2619 3.0076 1.6593
H 1.3524 0.9800 0.6397
H 1.6811 -2.2891 -2.2697
H 0.8221 2.9073 1.5683
H -0.2073 0.0998 -1.8022
H 1.6802 -1.4626 0.0525
H 0.7502 -1.3900 -3.5517
H -0.6592 3.4011 0.7181
H -1.0500 1.2536 0.0254
C 1.2457 -1.3550 -2.5939
C 0.6254 0.2141 0.9138
H -2.4250 -2.2291 0.5815
C -0.3599 -1.9708 0.1537
O -0.1193 -3.1572 0.2109
C -1.7572 -1.4159 0.3076
C 0.7310 -0.9421 -0.0879
C -0.7813 0.8009 0.9906
C -1.7877 -0.2813 1.3331
C 0.6690 -0.4721 -1.5267
H -1.5454 -0.6685 2.3255
SMILES: CO[C@@H]1CCC(=O)[C@@H](C2CC2)C1